Computed deprotonation enthalpies (gas phase, 298.15 K, ±2 kJ/mol):

COC(=O)CC(=C=O)C1CC1

ion formed	atom	deprotonation enthalpy (kJ/mol)
COC(=O)[CH-]C(=C=O)C1CC1	C	1505

COC(=O)CC(F)=C=O

ion formed	atom	deprotonation enthalpy (kJ/mol)
COC(=O)[CH-]C(F)=C=O	C	1446